Calculated dissociation curves (gas phase, molecules kept rigid in the shapes that they have in contact, zero with the same shapes far apart, ±0.4 kJ/mol):

C[C@@H](C#N)N=O and aniline, Nc1ccccc1, C···C

distance (Å): energy (kJ/mol)
- 2.85: -17
- 3.05: -31
- 3.25: -34
- 3.45: -32
- 3.65: -29
- 3.95: -22
- 4.25: -17
- 4.75: -11
- 5.25: -7
- 6.25: -3
- 7.25: -2
- 9.25: -1

COCCF and toluene, Cc1ccccc1, C···C

- 3.10: -9
- 3.30: -18
- 3.50: -20
- 3.70: -18
- 3.90: -16
- 4.20: -12
- 4.50: -9
- 5.00: -6
- 5.50: -4
- 6.50: -2
- 7.50: -1
- 9.50: 0

CONC(=O)O and ethylene oxide, C1CO1, H···O

- 1.48: -14
- 1.68: -36
- 1.88: -41
- 2.08: -38
- 2.28: -33
- 2.58: -25
- 2.88: -19
- 3.38: -12
- 3.88: -7
- 4.88: -3
- 5.88: -2
- 7.88: -1

CCCC(=O)S and fluoromethane, CF, S···C

- 3.63: -9
- 3.83: -15
- 4.03: -16
- 4.23: -15
- 4.43: -14
- 4.73: -11
- 5.03: -9
- 5.53: -6
- 6.03: -4
- 7.03: -2
- 8.03: -1
- 10.03: 0